**Vibrations, computed (isolated molecules, harmonic)**

**C#C[C@H](O)Cl, C3H3ClO**

Harmonic vibrations (cm^-1): 159, 209, 321, 406, 464, 581, 662, 682, 721, 945, 1123, 1255, 1299, 1442, 2182, 3148, 3463, 3814
Zero-point energy: 32.7 kcal/mol
Entropy at 298.15 K (vibrations below 60 cm^-1 counted as 60): 314.6 J/(mol K)
Rotational constants (GHz): 6.232, 3.060, 2.173

**C=C[C@H]1NC(=O)[C@@H]1C#N, C6H6N2O**

Harmonic vibrations (cm^-1): 58, 86, 128, 155, 277, 322, 391, 408, 436, 508, 532, 682, 691, 756, 883, 943, 962, 974, 1016, 1042, 1081, 1127, 1184, 1204, 1264, 1308, 1323, 1362, 1392, 1473, 1696, 1879, 2296, 3079, 3114, 3149, 3159, 3247, 3627
Zero-point energy: 70.4 kcal/mol
Entropy at 298.15 K (vibrations below 60 cm^-1 counted as 60): 385.1 J/(mol K)
Rotational constants (GHz): 2.251, 1.333, 0.901

**C#C[C@H](O)C(=O)OC[N+](=O)[O-], C5H5NO5**

Harmonic vibrations (cm^-1): 34, 51, 52, 98, 120, 205, 221, 282, 318, 348, 379, 419, 535, 573, 598, 652, 668, 682, 716, 796, 898, 921, 985, 1104, 1117, 1149, 1218, 1295, 1308, 1337, 1384, 1411, 1441, 1478, 1645, 1830, 2177, 3079, 3127, 3210, 3462, 3776
Zero-point energy: 67.3 kcal/mol
Entropy at 298.15 K (vibrations below 60 cm^-1 counted as 60): 440.1 J/(mol K)
Rotational constants (GHz): 2.564, 0.610, 0.546

**CN(Cc1ccccc1)C(=O)Cc1ccccc1, C16H17NO**

Harmonic vibrations (cm^-1): 14, 31, 43, 59, 71, 77, 104, 148, 196, 225, 252, 270, 344, 392, 408, 413, 416, 453, 467, 478, 530, 584, 621, 626, 639, 707, 708, 728, 737, 755, 802, 813, 852, 859, 862, 912, 933, 952, 979, 988, 990, 1005, 1006, 1017, 1018, 1024, 1049, 1050, 1097, 1105, 1125, 1155, 1172, 1173, 1193, 1199, 1201, 1218, 1223, 1277, 1303, 1314, 1318, 1337, 1352, 1364, 1389, 1439, 1463, 1483, 1487, 1488, 1502, 1503, 1532, 1533, 1535, 1632, 1635, 1652, 1654, 1710, 3033, 3036, 3070, 3099, 3120, 3127, 3162, 3164, 3172, 3173, 3181, 3185, 3189, 3195, 3197, 3207, 3207
Zero-point energy: 184.3 kcal/mol
Entropy at 298.15 K (vibrations below 60 cm^-1 counted as 60): 537.4 J/(mol K)
Rotational constants (GHz): 0.515, 0.449, 0.299

**C=Cc1c(C#Cc2cnsn2)cc(P(C)C)nc1C, C14H14N3PS**

Harmonic vibrations (cm^-1): 16, 23, 27, 40, 60, 99, 110, 126, 145, 163, 168, 186, 200, 214, 228, 247, 260, 300, 308, 329, 358, 378, 436, 465, 514, 532, 540, 562, 578, 603, 628, 683, 691, 691, 710, 727, 734, 796, 810, 833, 858, 882, 899, 902, 914, 916, 955, 957, 975, 1006, 1015, 1035, 1057, 1080, 1133, 1208, 1219, 1259, 1299, 1307, 1322, 1337, 1342, 1371, 1395, 1416, 1434, 1461, 1472, 1473, 1474, 1486, 1492, 1496, 1518, 1577, 1604, 1678, 2287, 3031, 3034, 3040, 3106, 3124, 3125, 3129, 3132, 3156, 3159, 3169, 3200, 3231, 3255
Zero-point energy: 155.7 kcal/mol
Entropy at 298.15 K (vibrations below 60 cm^-1 counted as 60): 607.5 J/(mol K)
Rotational constants (GHz): 0.595, 0.127, 0.108